**Calculated reaction thermochemistry (gas phase, 298.15 K, from a machine-learned potential, ±0.04 eV)**

reaction	type	heat of reaction (eV)	ΔG (eV)
CSc1ccc2cc(C(F)(F)F)oc2c1 + hydrogen peroxide, OO = CS(=O)c1ccc2cc(C(F)(F)F)oc2c1 + water, O	oxidation of the sulfur atom with hydrogen peroxide	-2.177	-2.112
CSc1ccc2cc(C(F)(F)F)oc2c1 + chlorine, ClCl = CSc1ccc2cc(C(F)(F)F)oc2c1Cl + hydrogen chloride, Cl	chlorination of the aromatic ring	-1.090	-1.066
CSc1ccc2cc(C(F)(F)F)oc2c1 + nitric acid, O[N+](=O)[O-] = CSc1cc2oc(C(F)(F)F)cc2cc1[N+](=O)[O-] + water, O	nitration of the aromatic ring with nitric acid	-1.018	-0.955
CSc1ccc2cc(C(F)(F)F)oc2c1 + chlorine, ClCl = CSc1ccc2c(Cl)c(C(F)(F)F)oc2c1 + hydrogen chloride, Cl	chlorination of the aromatic ring	-1.050	-1.024
CSc1ccc2cc(C(N)=O)oc2c1 + nitric acid, O[N+](=O)[O-] = CSc1ccc2c([N+](=O)[O-])c(C(N)=O)oc2c1 + water, O	nitration of the aromatic ring with nitric acid	-0.975	-0.878
CSc1ccc2cc(C(N)=O)oc2c1 + hydrogen peroxide, OO = CS(=O)c1ccc2cc(C(N)=O)oc2c1 + water, O	oxidation of the sulfur atom with hydrogen peroxide	-2.204	-2.135
CSc1ccc2cc(C(N)=O)oc2c1 + methane, C = CSc1ccc2cc(C)oc2c1 + formamide, NC=O	exchange of groups with methane	0.339	0.227
CSc1ccc2cc(C(N)=O)oc2c1 + chlorine, ClCl = NC(=O)c1cc2ccc(SCCl)cc2o1 + hydrogen chloride, Cl	chlorination of a saturated carbon	-1.142	-1.105